# Computed conformers (isolated molecules, atoms numbered as in the SMILES, hydrogens last, ±0.1 kcal/mol)

## CC(C)(C)c1cc2nc(CCO)nnc2c(N)n1

conformer: shape | ΔE (kcal/mol)
1: C1-C2-C5-C6 1°; N8-C9-C10-C11 15°; C9-C10-C11-O12 -67°; C10-C11-O12-H33 64°; C15-C16-N17-H34 -7°; hydrogen bond O12-H···N8 2.13 Å | 0.00
2: C1-C2-C5-C6 0°; N8-C9-C10-C11 137°; C9-C10-C11-O12 73°; C10-C11-O12-H33 -53°; C15-C16-N17-H34 173°; hydrogen bond O12-H···N13 2.06 Å | 0.12
3: C1-C2-C5-C6 -171°; N8-C9-C10-C11 15°; C9-C10-C11-O12 -67°; C10-C11-O12-H33 64°; C15-C16-N17-H34 6°; hydrogen bond O12-H···N8 2.13 Å | 1.80
4: C1-C2-C5-C6 1°; N8-C9-C10-C11 -72°; C9-C10-C11-O12 -55°; C10-C11-O12-H33 -53°; C15-C16-N17-H34 172° | 2.28
5: C1-C2-C5-C6 0°; N8-C9-C10-C11 87°; C9-C10-C11-O12 180°; C10-C11-O12-H33 67°; C15-C16-N17-H34 -7° | 2.83

## CC(C)(C)c1cc2nccnc2nn1

conformer: shape; ΔE (kcal/mol)
1: C1-C2-C5-C6 0°; 0.00
2: C1-C2-C5-C6 180°; 1.45

## CC(C)(C)c1cc2nnccc2c(F)n1

1: C1-C2-C5-C6 0°; 0.00
2: C1-C2-C5-C6 -180°; 2.06

## CC(C)(C)c1cc2oc(SCB(O)O)nc2nc1O

conformer: shape | ΔE (kcal/mol)
1: C1-C2-C5-C6 0°; O8-C9-S10-C11 -171°; C9-S10-C11-B12 -74°; S10-C11-B12-O13 -108°; C11-B12-O13-H32 -180°; hydrogen bond O14-H···N15 1.89 Å | 0.00
2: C1-C2-C5-C6 119°; O8-C9-S10-C11 -172°; C9-S10-C11-B12 -76°; S10-C11-B12-O13 -106°; C11-B12-O13-H32 0°; hydrogen bond O14-H···N15 1.92 Å | 3.54
3: C1-C2-C5-C6 0°; O8-C9-S10-C11 178°; C9-S10-C11-B12 50°; S10-C11-B12-O13 39°; C11-B12-O13-H32 180° | 6.48
4: C1-C2-C5-C6 168°; O8-C9-S10-C11 -32°; C9-S10-C11-B12 -74°; S10-C11-B12-O13 76°; C11-B12-O13-H32 -175° | 14.19

## CC(C)(C)c1ccc(C(=O)N[C@@H]2C[C@@H]3CCS[C@@H]3C2)cc1

1: C1-C2-C5-C6 -3°; C7-C8-C9-O10 165°; C8-C9-N11-C12 173°; C9-N11-C12-C13 -73° | 0.00
2: C1-C2-C5-C6 -58°; C7-C8-C9-O10 169°; C8-C9-N11-C12 175°; C9-N11-C12-C13 -71° | 0.04
3: C1-C2-C5-C6 151°; C7-C8-C9-O10 -168°; C8-C9-N11-C12 176°; C9-N11-C12-C13 -73° | 0.79
4: C1-C2-C5-C6 -179°; C7-C8-C9-O10 160°; C8-C9-N11-C12 -176°; C9-N11-C12-C13 -79° | 2.76
5: C1-C2-C5-C6 121°; C7-C8-C9-O10 -158°; C8-C9-N11-C12 175°; C9-N11-C12-C13 -78° | 3.47

## CC(C)(C)c1ccc(C(=O)O)c(/N=C/[C@@H]2Cc3nnsc3C2)c1

1: C1-C2-C5-C6 180°; C7-C8-C9-O10 8°; C8-C9-O11-H35 -2°; C8-C12-N13-C14 142°; N13-C14-C15-C16 -126°; hydrogen bond O11-H···N13 1.75 Å | 0.00
2: C1-C2-C5-C6 117°; C7-C8-C9-O10 9°; C8-C9-O11-H35 -2°; C8-C12-N13-C14 139°; N13-C14-C15-C16 -130°; hydrogen bond O11-H···N13 1.76 Å | 0.17
3: C1-C2-C5-C6 -3°; C7-C8-C9-O10 -19°; C8-C9-O11-H35 -180°; C8-C12-N13-C14 113°; N13-C14-C15-C16 106° | 0.66
4: C1-C2-C5-C6 179°; C7-C8-C9-O10 165°; C8-C9-O11-H35 179°; C8-C12-N13-C14 77°; N13-C14-C15-C16 122° | 1.15
5: C1-C2-C5-C6 -179°; C7-C8-C9-O10 159°; C8-C9-O11-H35 178°; C8-C12-N13-C14 91°; N13-C14-C15-C16 -130° | 1.55